# Effects of one substituent, calculated (isolated molecules, 298.15 K, ±2 kJ/mol)

## Bond dissociation enthalpy

{"substituent": "2-oxopropyl", "molecule": "CCC(CCC(C)=O)(OC)OC", "product": "CCC([O])(CCC(C)=O)OC + [CH3]", "bond_dissociation_enthalpy_kj_per_mol": 347}
{"substituent": "H", "molecule": "CCC(C)(OC)OC", "product": "CCC(C)([O])OC + [CH3]", "bond_dissociation_enthalpy_kj_per_mol": 347}
{"substituent": "oxiranyl", "molecule": "CCC(CC1CO1)(OC)OC", "product": "CCC([O])(CC1CO1)OC + [CH3]", "bond_dissociation_enthalpy_kj_per_mol": 346}
{"substituent": "phenyl", "molecule": "CCC(Cc1ccccc1)(OC)OC", "product": "CCC([O])(Cc1ccccc1)OC + [CH3]", "bond_dissociation_enthalpy_kj_per_mol": 344}
{"substituent": "acetyl", "molecule": "CCC(CC(C)=O)(OC)OC", "product": "CCC([O])(CC(C)=O)OC + [CH3]", "bond_dissociation_enthalpy_kj_per_mol": 346}
{"substituent": "2-hydroxyethyl", "molecule": "CCC(CCCO)(OC)OC", "product": "CCC([O])(CCCO)OC + [CH3]", "bond_dissociation_enthalpy_kj_per_mol": 347}
{"substituent": "dihydroxyboryl", "molecule": "CCC(CB(O)O)(OC)OC", "product": "CCC([O])(CB(O)O)OC + [CH3]", "bond_dissociation_enthalpy_kj_per_mol": 346}
{"substituent": "2-thienyl", "molecule": "CCC(Cc1cccs1)(OC)OC", "product": "CCC([O])(Cc1cccs1)OC + [CH3]", "bond_dissociation_enthalpy_kj_per_mol": 347}

## Deprotonation enthalpy

{"substituent": "4-cyanophenyl", "molecule": "CCCC(O)(C#N)c1ccc(C#N)cc1", "product": "CCCC([O-])(C#N)c1ccc(C#N)cc1", "deprotonation_enthalpy_kj_per_mol": 1423}
{"substituent": "propynyl", "molecule": "CC#CC(O)(C#N)CCC", "product": "CC#CC([O-])(C#N)CCC", "deprotonation_enthalpy_kj_per_mol": 1473}
{"substituent": "phenoxy", "molecule": "CCCC(O)(C#N)Oc1ccccc1", "product": "CCCC([O-])(C#N)Oc1ccccc1", "deprotonation_enthalpy_kj_per_mol": 1408}
{"substituent": "ethyl", "molecule": "CCCC(O)(C#N)CC", "product": "CCCC([O-])(C#N)CC", "deprotonation_enthalpy_kj_per_mol": 1479}
{"substituent": "4-pyridyl", "molecule": "CCCC(O)(C#N)c1ccncc1", "product": "CCCC([O-])(C#N)c1ccncc1", "deprotonation_enthalpy_kj_per_mol": 1440}
{"substituent": "isopropenyl", "molecule": "C=C(C)C(O)(C#N)CCC", "product": "C=C(C)C([O-])(C#N)CCC", "deprotonation_enthalpy_kj_per_mol": 1474}
{"substituent": "H", "molecule": "CCCC(O)C#N", "product": "CCCC([O-])C#N", "deprotonation_enthalpy_kj_per_mol": 1487}
{"substituent": "methoxycarbonyl", "molecule": "CCCC(O)(C#N)C(=O)OC", "product": "CCCC([O-])(C#N)C(=O)OC", "deprotonation_enthalpy_kj_per_mol": 1469}

## Proton affinity

{"substituent": "ethynyl", "molecule": "C#CN1CC(OC(C)=O)CC1=O", "product": "C#CN1CC(OC(C)=O)CC1=[OH+]", "proton_affinity_kj_per_mol": 880}
{"substituent": "bromo", "molecule": "CC(=O)OC1CC(=O)N(Br)C1", "product": "CC(=O)OC1CC(=[OH+])N(Br)C1", "proton_affinity_kj_per_mol": 883}
{"substituent": "amino", "molecule": "CC(=O)OC1CC(=O)N(N)C1", "product": "CC(=O)OC1CC(=[OH+])N(N)C1", "proton_affinity_kj_per_mol": 914}
{"substituent": "dimethylamino", "molecule": "CC(=O)OC1CC(=O)N(N(C)C)C1", "product": "CC(=O)OC1CC(=[OH+])N(N(C)C)C1", "proton_affinity_kj_per_mol": 930}
{"substituent": "trifluoromethyl", "molecule": "CC(=O)OC1CC(=O)N(C(F)(F)F)C1", "product": "CC(=O)OC1CC(=[OH+])N(C(F)(F)F)C1", "proton_affinity_kj_per_mol": 851}
{"substituent": "fluoro", "molecule": "CC(=O)OC1CC(=O)N(F)C1", "product": "CC(=O)OC1CC(=[OH+])N(F)C1", "proton_affinity_kj_per_mol": 861}
{"substituent": "ethyl", "molecule": "CCN1CC(OC(C)=O)CC1=O", "product": "CCN1CC(OC(C)=O)CC1=[OH+]", "proton_affinity_kj_per_mol": 917}
{"substituent": "acetamido", "molecule": "CC(=O)NN1CC(OC(C)=O)CC1=O", "product": "CC(=O)NN1CC(OC(C)=O)CC1=[OH+]", "proton_affinity_kj_per_mol": 906}